Calculated conformers (gas phase, atoms numbered as in the SMILES, hydrogens last, machine-learned potential, ±0.1 kcal/mol):

C#Cc1cnc(CN)c(CCS[C@@]2(Cl)C[C@H](Br)CS[C@H]2O)n1:

conformer,shape,energy above the lowest (kcal/mol)
1,N5-C6-C7-N8 -105°; C6-C7-N8-H27 -178°; C6-C9-C10-C11 87°; C9-C10-C11-S12 57°; C10-C11-S12-C13 76°; S12 on C13 axial; Cl14 on C13 equatorial; Br17 on C16 equatorial; O21 on C20 equatorial; hydrogen bond O21-H···N22 1.83 Å,0.00
2,N5-C6-C7-N8 101°; C6-C7-N8-H27 -164°; C6-C9-C10-C11 120°; C9-C10-C11-S12 -74°; C10-C11-S12-C13 101°; S12 on C13 equatorial; Cl14 on C13 axial; Br17 on C16 axial; O21 on C20 axial; hydrogen bond O21-H···N8 1.84 Å,4.23
3,N5-C6-C7-N8 104°; C6-C7-N8-H27 -67°; C6-C9-C10-C11 168°; C9-C10-C11-S12 180°; C10-C11-S12-C13 -174°; S12 on C13 axial; Cl14 on C13 equatorial; Br17 on C16 equatorial; O21 on C20 equatorial,4.41
4,N5-C6-C7-N8 116°; C6-C7-N8-H27 -53°; C6-C9-C10-C11 136°; C9-C10-C11-S12 -79°; C10-C11-S12-C13 93°; S12 on C13 axial; Cl14 on C13 equatorial; Br17 on C16 equatorial; O21 on C20 equatorial,5.50
5,N5-C6-C7-N8 112°; C6-C7-N8-H27 174°; C6-C9-C10-C11 106°; C9-C10-C11-S12 -177°; C10-C11-S12-C13 -102°,7.76

C#Cc1cnc(Cl)c(B(O)OC[C@@H]2CCCN[C@@H]3SCSC[C@H]23)c1:

conformer,shape,energy above the lowest (kcal/mol)
1,C6-C8-B9-O10 15°; C8-B9-O10-H27 -6°; C8-B9-O11-C12 166°; B9-O11-C12-C13 -140°; O11-C12-C13-C14 -167°,0.00
2,C6-C8-B9-O10 -115°; C8-B9-O10-H27 6°; C8-B9-O11-C12 -4°; B9-O11-C12-C13 135°; O11-C12-C13-C14 -57°; N17 on C18 equatorial; C13 on C23 axial,4.17
3,C6-C8-B9-O10 -22°; C8-B9-O10-H27 -179°; C8-B9-O11-C12 172°; B9-O11-C12-C13 -172°; O11-C12-C13-C14 -179°,5.27
4,C6-C8-B9-O10 164°; C8-B9-O10-H27 177°; C8-B9-O11-C12 -177°; B9-O11-C12-C13 -176°; O11-C12-C13-C14 52°; N17 on C18 axial; C13 on C23 equatorial,5.48
5,C6-C8-B9-O10 -179°; C8-B9-O10-H27 -180°; C8-B9-O11-C12 -176°; B9-O11-C12-C13 84°; O11-C12-C13-C14 -158°,6.34

C#Cc1cnc(Cl)c(B(O)OC[C@@H]2CCCN[C@H]3SCSC[C@@H]23)c1:

conformer,shape,energy above the lowest (kcal/mol)
1,C6-C8-B9-O10 -112°; C8-B9-O10-H27 5°; C8-B9-O11-C12 1°; B9-O11-C12-C13 112°; O11-C12-C13-C14 59°; N17 on C18 axial; C13 on C23 equatorial,0.00
2,C6-C8-B9-O10 160°; C8-B9-O10-H27 177°; C8-B9-O11-C12 178°; B9-O11-C12-C13 -176°; O11-C12-C13-C14 -176°; N17 on C18 axial; C13 on C23 equatorial,1.34
3,C6-C8-B9-O10 -164°; C8-B9-O10-H27 -177°; C8-B9-O11-C12 180°; B9-O11-C12-C13 175°; O11-C12-C13-C14 -48°; N17 on C18 axial; C13 on C23 equatorial,1.35
4,C6-C8-B9-O10 -160°; C8-B9-O10-H27 -177°; C8-B9-O11-C12 -177°; B9-O11-C12-C13 168°; O11-C12-C13-C14 59°,2.23
5,C6-C8-B9-O10 172°; C8-B9-O10-H27 179°; C8-B9-O11-C12 -179°; B9-O11-C12-C13 -176°; O11-C12-C13-C14 66°,3.11

C#Cc1cnc(Cl)c(B(O)OC[C@@H]2CCCN[C@H]3SCSC[C@H]23)c1:

conformer,shape,energy above the lowest (kcal/mol)
1,C6-C8-B9-O10 3°; C8-B9-O10-H27 -2°; C8-B9-O11-C12 -179°; B9-O11-C12-C13 -164°; O11-C12-C13-C14 52°; N17 on C18 equatorial; C13 on C23 equatorial,0.00
2,C6-C8-B9-O10 -2°; C8-B9-O10-H27 1°; C8-B9-O11-C12 178°; B9-O11-C12-C13 159°; O11-C12-C13-C14 177°,1.16

C#Cc1cnc(Cl)c([Si](C)(C)C[C@@H](O)c2cnns2)c1C(F)(F)F:

conformer,shape,energy above the lowest (kcal/mol)
1,C6-C8-Si9-C10 100°; C8-Si9-C12-C13 76°; Si9-C12-C13-O14 171°; C12-C13-O14-H36 -179°; C12-C13-C15-C16 -82°,0.00
2,C6-C8-Si9-C10 137°; C8-Si9-C12-C13 45°; Si9-C12-C13-O14 164°; C12-C13-O14-H36 177°; C12-C13-C15-C16 122°,0.34
3,C6-C8-Si9-C10 33°; C8-Si9-C12-C13 157°; Si9-C12-C13-O14 53°; C12-C13-O14-H36 178°; C12-C13-C15-C16 108°,1.21
4,C6-C8-Si9-C10 23°; C8-Si9-C12-C13 49°; Si9-C12-C13-O14 162°; C12-C13-O14-H36 60°; C12-C13-C15-C16 133°,1.43
5,C6-C8-Si9-C10 48°; C8-Si9-C12-C13 -63°; Si9-C12-C13-O14 -59°; C12-C13-O14-H36 60°; C12-C13-C15-C16 -132°,2.00

C#Cc1cnc(F)c(NC)c1O:

conformer,shape,energy above the lowest (kcal/mol)
1,C6-C8-N9-C10 40°; C8-C11-O12-H19 180°,0.00
2,C6-C8-N9-C10 76°; C8-C11-O12-H19 -5°,0.43
3,C6-C8-N9-C10 -135°; C8-C11-O12-H19 179°,0.44